**Computed isomers (isolated molecules, 298.15 K)**

C7H10O4 (±0.2 kcal/mol)

isomer,ΔH relative to the lowest isomer listed (kcal/mol)
COC(=O)CC(=O)/C=C/CO,0.0
COC(=O)CC(=O)/C=C\CO,0.9

C2H5BrO2Si (±0.3 kcal/mol)

isomer,ΔH relative to the lowest isomer listed (kcal/mol)
O=CCO[SiH2]Br,0.0
O=C(O)[SiH2]CBr,31.1
O=C[SiH2]OCBr,37.5

C8H10OS (±0.5 kcal/mol)

isomer,ΔH relative to the lowest isomer listed (kcal/mol)
CCOc1cccc(S)c1,0.0
c1cc2c(s1)CCOCC2,4.1
C=C[C@H](O)Cc1cccs1,12.6